Calculated electron affinities of radicals (gas phase, 298.15 K, ±0.02 eV)

radical             anion                electron affinity (eV)
C=CC(C[O])OCC=CC=O  C=CC(C[O-])OCC=CC=O  2.492